Conformers of CO[C@H](CC(C)(C)C)N=O (computed, isolated molecules, atoms numbered as in the SMILES, hydrogens last, from a machine-learned potential, ±0.4 kJ/mol)

conformer	shape	ΔE (kJ/mol)
1	C1-O2-C3-C4 -164°; O2-C3-C4-C5 77°; C3-C4-C5-C6 178°; O2-C3-N9-O10 4°	0.00
2	C1-O2-C3-C4 -173°; O2-C3-C4-C5 79°; C3-C4-C5-C6 64°; O2-C3-N9-O10 -164°	1.44
3	C1-O2-C3-C4 -172°; O2-C3-C4-C5 155°; C3-C4-C5-C6 54°; O2-C3-N9-O10 -116°	5.50
4	C1-O2-C3-C4 -167°; O2-C3-C4-C5 -51°; C3-C4-C5-C6 72°; O2-C3-N9-O10 -175°	6.64
5	C1-O2-C3-C4 -157°; O2-C3-C4-C5 -47°; C3-C4-C5-C6 -166°; O2-C3-N9-O10 -3°	7.19